Vibrations, computed (isolated molecules, harmonic):

C[Si](C)(C)[C@@H]1SN[C@H](Cc2ccncn2)[C@H]1S(C)(=O)=O, C12H21N3O2S2Si

Vibrational wavenumbers, cm⁻¹: 19, 34, 42, 57, 62, 73, 100, 128, 143, 145, 155, 167, 179, 179, 186, 187, 202, 204, 215, 238, 276, 286, 300, 333, 358, 371, 384, 432, 482, 503, 515, 548, 606, 628, 670, 677, 681, 694, 704, 711, 731, 748, 763, 768, 797, 802, 816, 844, 865, 868, 873, 882, 896, 956, 975, 980, 984, 1002, 1011, 1023, 1042, 1057, 1097, 1111, 1126, 1172, 1182, 1185, 1209, 1229, 1246, 1250, 1285, 1294, 1295, 1301, 1312, 1333, 1349, 1361, 1369, 1392, 1424, 1434, 1451, 1453, 1455, 1459, 1462, 1468, 1470, 1473, 1482, 1510, 1599, 1632, 3024, 3026, 3029, 3038, 3049, 3053, 3062, 3097, 3104, 3109, 3111, 3111, 3112, 3112, 3120, 3167, 3179, 3181, 3182, 3208, 3487
Zero-point energy: 861 kJ/mol
Entropy at 298.15 K (vibrations below 60 cm^-1 counted as 60): 659.3 J/(mol K)
Rotational constants (GHz): 0.334, 0.227, 0.192

C[Si](C)(C)[C@@H]1c2c(cccc2S(N)(=O)=O)[C@@H]1/N=N\c1ncsn1, C13H17N5O2S2Si

Vibrational wavenumbers, cm⁻¹: 23, 34, 40, 50, 58, 75, 88, 92, 99, 118, 134, 149, 155, 167, 184, 193, 197, 223, 231, 234, 249, 265, 293, 309, 337, 370, 398, 430, 464, 478, 496, 509, 522, 551, 561, 591, 618, 625, 647, 662, 676, 685, 692, 702, 709, 714, 750, 773, 786, 802, 829, 837, 859, 864, 867, 873, 877, 883, 901, 945, 961, 962, 983, 1001, 1029, 1062, 1095, 1133, 1157, 1161, 1173, 1191, 1208, 1217, 1242, 1257, 1280, 1286, 1292, 1309, 1320, 1371, 1387, 1403, 1457, 1457, 1463, 1467, 1472, 1476, 1492, 1493, 1504, 1590, 1591, 1622, 1644, 3022, 3026, 3029, 3035, 3059, 3098, 3101, 3109, 3126, 3130, 3130, 3192, 3209, 3215, 3233, 3531, 3648
Zero-point energy: 778 kJ/mol
Entropy at 298.15 K (vibrations below 60 cm^-1 counted as 60): 688.9 J/(mol K)
Rotational constants (GHz): 0.360, 0.133, 0.110

C[Si](C)(C)[C@@H]1c2scnc2C[C@H]1Cl, C9H14ClNSSi

Vibrational wavenumbers, cm⁻¹: 33, 46, 81, 102, 142, 154, 159, 167, 178, 188, 206, 222, 230, 251, 300, 351, 411, 485, 514, 580, 612, 646, 660, 679, 690, 702, 713, 739, 777, 786, 802, 844, 850, 865, 867, 898, 936, 995, 1014, 1094, 1146, 1188, 1192, 1237, 1254, 1278, 1291, 1293, 1300, 1309, 1344, 1410, 1434, 1456, 1457, 1458, 1469, 1470, 1475, 1495, 1553, 3011, 3026, 3027, 3029, 3053, 3080, 3108, 3108, 3111, 3112, 3112, 3118, 3119, 3230
Zero-point energy: 555 kJ/mol
Entropy at 298.15 K (vibrations below 60 cm^-1 counted as 60): 517.6 J/(mol K)
Rotational constants (GHz): 0.696, 0.496, 0.330